Enthalpies of homolysis (computed, gas phase, 298.15 K, some bonds left out, machine-learned potential, ±3 kJ/mol)

CS(=O)(=O)C(=CC=NO)ONc1nnns1:

bond	radicals formed	enthalpy of homolysis (kJ/mol)
N-O	CS(=O)(=O)C([O])=CC=NO + [NH]c1nnns1	55
N-O	CS(=O)(=O)C(=CC=[N])ONc1nnns1 + hydroxyl radical, [OH]	272
C-O	CS(=O)(=O)[C]=CC=NO + [O]Nc1nnns1	286
C-S	methyl radical, [CH3] + O=[S](=O)C(=CC=NO)ONc1nnns1	306
C-S	C[S](=O)=O + ON=CC=[C]ONc1nnns1	332
O-H	CS(=O)(=O)C(=CC=N[O])ONc1nnns1 + hydrogen atom, [H]	352
N-H	CS(=O)(=O)C(=CC=NO)O[N]c1nnns1 + hydrogen atom, [H]	353
C-N	CS(=O)(=O)C(=CC=NO)O[NH] + [c]1nnns1	381
C-H	CS(=O)(=O)C(=C[C]=NO)ONc1nnns1 + hydrogen atom, [H]	426
C-H	[CH2]S(=O)(=O)C(=CC=NO)ONc1nnns1 + hydrogen atom, [H]	437
C-H	CS(=O)(=O)C(=[C]C=NO)ONc1nnns1 + hydrogen atom, [H]	445
C-C	[CH]=C(ONc1nnns1)S(C)(=O)=O + [CH]=NO	477

CS(=O)(=O)C(=O)c1nccc(F)n1:

bond	radicals formed	enthalpy of homolysis (kJ/mol)
C-S	C[S](=O)=O + O=[C]c1nccc(F)n1	236
C-S	methyl radical, [CH3] + O=C(c1nccc(F)n1)[S](=O)=O	296
C-H	[CH2]S(=O)(=O)C(=O)c1nccc(F)n1 + hydrogen atom, [H]	441
C-H	CS(=O)(=O)C(=O)c1n[c]cc(F)n1 + hydrogen atom, [H]	458
C-H	CS(=O)(=O)C(=O)c1nc[c]c(F)n1 + hydrogen atom, [H]	489
C-F	CS(=O)(=O)C(=O)c1n[c]ccn1 + fluorine atom, [F]	527

CS(=O)(=O)C(Br)=C(C#CC#N)Oc1onnc1F:

bond	radicals formed	enthalpy of homolysis (kJ/mol)
C-O	CS(=O)(=O)C(Br)=[C]C#CC#N + [O]c1onnc1F	189
C-S	C[S](=O)=O + N#CC#CC(=[C]Br)Oc1onnc1F	310
C-S	methyl radical, [CH3] + N#CC#CC(Oc1onnc1F)=C(Br)[S](=O)=O	312
C-Br	CS(=O)(=O)[C]=C(C#CC#N)Oc1onnc1F + bromine atom, [Br]	332
C-H	[CH2]S(=O)(=O)C(Br)=C(C#CC#N)Oc1onnc1F + hydrogen atom, [H]	438
C-F	CS(=O)(=O)C(Br)=C(C#CC#N)Oc1[c]nno1 + fluorine atom, [F]	533
C-C	CS(=O)(=O)C(Br)=[C]Oc1onnc1F + [C]#CC#N	563
C-C	[C]#CC(Oc1onnc1F)=C(Br)S(C)(=O)=O + [C]#N	618